Calculated electron affinities of radicals (isolated molecules, 298.15 K, ±0.8 kcal/mol):

radical: anion | electron affinity (kcal/mol)
Nc1cc(S(=O)(=O)NC2(NC3CCCCN3)CC[N]CNC2)[nH]n1: Nc1cc(S(=O)(=O)NC2(NC3CCCCN3)CC[N-]CNC2)[nH]n1 | 32.3
[NH]c1cc(S(=O)(=O)NC2(NC3CCCCN3)CCNCNC2)[nH]n1: [NH-]c1cc(S(=O)(=O)NC2(NC3CCCCN3)CCNCNC2)[nH]n1 | 45.2
CN(C)c1cc(C(N)=O)c([O])o1: CN(C)c1cc(C(N)=O)c([O-])o1 | 48.0
CC1=C[N]c2cc(C3CC3)ccc21: Cc1c[n-]c2cc(C3CC3)ccc12 | 51.4
Nc1cc(S(=O)(=O)NC2([N]C3CCCCN3)CCNCNC2)[nH]n1: Nc1cc(S(=O)(=O)NC2([N-]C3CCCCN3)CCNCNC2)[nH]n1 | 55.0
NC1=N[N]C(S(=O)(=O)NC2(NC3CCCCN3)CCNCNC2)=C1: Nc1cc(S(=O)(=O)NC2(NC3CCCCN3)CCNCNC2)[n-]n1 | 74.6
Nc1cc(S(=O)(=O)[N]C2(NC3CCCCN3)CCNCNC2)[nH]n1: Nc1cc(S(=O)(=O)[N-]C2(NC3CCCCN3)CCNCNC2)[nH]n1 | 85.4